# Tautomers, calculated (gas phase, 298.15 K, ±0.7 kcal/mol)

| tautomer A | tautomer B | ΔH (A to B) (kcal/mol) | ΔG (A to B) (kcal/mol) | B at equilibrium (%) |
| --- | --- | --- | --- | --- |
| CC(=O)C(NC(=O)c1ccccc1)C(F)(F)F | C=C(O)C(NC(=O)c1ccccc1)C(F)(F)F | 12.1 | 13.0 | <1 |
| CC(=O)C(NC(=O)c1ccccc1)C(F)(F)F | CC(O)=C(NC(=O)c1ccccc1)C(F)(F)F | 7.4 | 8.2 | <1 |
| CC(=O)C(NC(=O)c1ccccc1)C(F)(F)F | CC(O)=C(N=C(O)c1ccccc1)C(F)(F)F | 19.1 | 19.4 | <1 |
| CC(=O)C(NC(=O)c1ccccc1)C(F)(F)F | C=C(O)C(N=C(O)c1ccccc1)C(F)(F)F | 23.9 | 24.6 | <1 |
| C=CCC(CCl)=NO | C=CCC(CCl)N=O | 17.4 | 16.8 | <1 |
| C=CC(O)C(=O)OCO | C=CC(O)=C(O)OCO | 20.8 | 20.8 | <1 |
| C=CC(O)C(=O)OCO | C=CC(=O)C(O)OCO | 12.5 | 12.3 | <1 |